Geometry of N[C@@H](CCCO)C1CC1, C7H15NO (calculated, gas phase, Å, at the energy minimum):

Rotational constants (GHz): 3.559, 0.835, 0.744

24
N[C@@H](CCCO)C1CC1 C7H15NO
H -1.485 2.283 -0.417
H -2.067 2.082 1.226
C -0.423 0.813 0.755
C 2.757 -1.045 -0.454
H -0.305 -1.719 -0.101
C 0.409 0.186 -0.365
H 1.515 -1.936 1.152
H 0.283 -1.455 -1.599
H -3.020 -0.159 0.551
O -2.683 0.191 -1.465
H 2.362 -1.743 -1.178
C -2.856 0.670 -0.150
H 2.937 -0.989 1.770
H -3.768 1.266 -0.162
H 0.424 0.877 -1.213
H 3.793 -0.784 -0.602
H -0.651 0.033 1.490
H 0.219 1.531 1.270
C -1.708 1.536 0.349
H -1.897 -0.382 -1.436
N -0.244 -1.034 -0.845
C 1.841 0.002 0.107
C 2.247 -1.165 0.959
H 2.321 0.940 0.358